Heats of reaction, calculated (isolated molecules, 298.15 K, ±0.04 eV):

reaction,type,heat of reaction (eV),Gibbs energy of reaction (eV)
C#Cc1cc(OC(C)=O)nc(C(C)=O)c1 + O[N+](=O)[O-] (nitric acid) -> C#Cc1cc(OC(C)=O)nc(C(C)=O)c1[N+](=O)[O-] + O (water),nitration of the aromatic ring with nitric acid,-0.807,-0.736
C#Cc1cc(OC(C)=O)nc(C(C)=O)c1 + CO (methanol) -> C#Cc1cc(OC(C)=O)nc(C(C)(O)OC)c1,addition of methanol to the carbonyl group,-0.402,0.191
FC(F)C1CCCO1 + ClCl (chlorine) -> FC(F)C1OCCC1Cl + Cl (hydrogen chloride),chlorination of a saturated carbon,-1.201,-1.176
FC(F)C1CCCO1 + C (methane) -> CC1CCCO1 + FCF,exchange of groups with methane,0.333,0.241
C[Si](C)(C)N(O)c1c(F)c[nH]c1N + ClCl (chlorine) -> C[Si](C)(CCl)N(O)c1c(F)c[nH]c1N + Cl (hydrogen chloride),chlorination of a saturated carbon,-1.124,-1.096
C[Si](C)(C)N(O)c1c(F)c[nH]c1N + O[N+](=O)[O-] (nitric acid) -> C[Si](C)(C)N(O)c1c(N)[nH]c([N+](=O)[O-])c1F + O (water),nitration of the aromatic ring with nitric acid,-1.314,-1.236
N#Cc1cnccc1-c1ccccc1 + O[N+](=O)[O-] (nitric acid) -> N#Cc1cnc([N+](=O)[O-])cc1-c1ccccc1 + O (water),nitration of the aromatic ring with nitric acid,-1.157,-1.098
N#Cc1cnccc1-c1ccccc1 + ClCl (chlorine) -> N#Cc1cnccc1-c1ccccc1Cl + Cl (hydrogen chloride),chlorination of the aromatic ring,-1.194,-1.169
CC1COC(=O)C1c1ccc(Cl)cc1 + ClCl (chlorine) -> CC1COC(=O)C1(Cl)c1ccc(Cl)cc1 + Cl (hydrogen chloride),chlorination of a saturated carbon,-1.152,-1.101
CC1COC(=O)C1c1ccc(Cl)cc1 + ClCl (chlorine) -> CC1(Cl)COC(=O)C1c1ccc(Cl)cc1 + Cl (hydrogen chloride),chlorination of a saturated carbon,-1.307,-1.255
FC(F)(F)c1cc(Br)on1 + ClCl (chlorine) -> FC(F)(F)c1noc(Br)c1Cl + Cl (hydrogen chloride),chlorination of the aromatic ring,-0.985,-0.961
NC(Cl)COC(F)(F)F + O (water) -> NC(O)COC(F)(F)F + Cl (hydrogen chloride),exchange of chlorine for hydroxyl,0.078,0.095
NC(Cl)COC(F)(F)F -> NC=COC(F)(F)F + Cl (hydrogen chloride),loss of hydrogen chloride,0.618,0.142